# Calculated geometry (gas phase, Å, at the energy minimum)

17
C5H8FNO2
H 0.857 0.020 -1.069
O -1.605 1.416 -0.371
C -1.887 0.188 -0.920
H 3.077 -1.111 1.393
F -1.602 0.208 -2.286
H -0.840 -1.712 -0.837
O 0.772 -0.532 2.155
H 0.299 2.211 -0.366
H -0.307 1.630 1.207
H -1.339 -1.044 0.739
N 2.467 -0.755 0.680
C 1.190 -0.444 1.017
C -0.261 1.427 0.139
H -2.952 -0.004 -0.833
C 0.313 0.030 -0.125
H 2.783 -0.726 -0.269
C -0.963 -0.804 -0.255

Structure: NC(=O)[C@@H]1CO[C@@H](F)C1

17
C5H8FNO2
H -0.652 1.790 0.129
C -0.240 1.165 0.921
C -0.529 -0.333 0.669
H -1.789 -0.313 -2.442
H -0.199 0.099 -1.880
H 0.902 -1.598 -0.454
H 2.783 0.221 0.386
C 1.724 0.311 0.169
H 1.238 -1.440 1.272
O -2.687 -0.884 -0.197
N -1.116 -0.268 -1.700
F 1.636 0.670 -1.191
H -0.608 1.512 1.880
H -0.972 -0.788 1.549
C 0.870 -0.918 0.392
O 1.189 1.306 0.939
C -1.549 -0.529 -0.441

Structure: NC(=O)[C@@H]1CO[C@H](F)C1

19
C5H9NO4
H -1.667 1.365 0.382
O -1.139 -0.487 -0.308
H -1.026 1.349 -1.279
H 1.693 0.183 -1.396
H -1.830 -1.561 -2.390
C 1.196 -0.125 -0.478
C -0.920 0.931 -0.276
O -0.008 -1.107 -2.234
N -0.107 0.048 2.337
H 0.963 2.018 -0.081
H 1.926 -0.616 0.160
H -0.764 -0.507 1.817
H 0.101 -2.077 -0.442
O 1.437 1.699 2.333
C 0.658 0.988 1.726
C 0.516 1.073 0.215
O -1.029 -2.067 -2.585
H -0.039 -0.042 3.333
C 0.040 -1.064 -0.831

Structure: NC(=O)[C@@H]1CO[C@@H](OO)C1

19
C5H9NO4
N -1.169 -0.698 -1.648
O -1.128 2.707 0.703
H 1.317 -1.856 0.183
O -0.222 -2.744 -1.497
H -1.790 -1.022 -2.366
H 2.384 0.188 -0.065
C 0.667 1.276 0.567
H 1.267 0.542 -1.385
C 1.334 0.259 -0.337
H 0.005 -1.414 2.081
C 0.605 -1.061 -0.012
H -1.366 2.132 1.445
H -1.266 -0.707 1.067
H -1.228 0.252 -1.322
C -0.290 -1.587 -1.123
H 1.276 2.110 0.904
C -0.194 -0.725 1.267
O 0.242 0.574 1.697
O -0.445 1.773 -0.158

Structure: NC(=O)[C@@H]1CO[C@H](OO)C1

19
C5H8N2O4
C -0.261 -0.416 -0.164
N 1.600 1.928 -0.685
H -0.995 0.996 1.282
O 1.472 3.119 -0.916
H 0.712 -1.464 1.485
H 1.118 2.257 1.315
O -1.949 -1.315 1.272
H 1.674 -1.434 -0.022
H -1.529 -1.986 -1.784
C -1.465 -1.283 0.158
H -0.052 -0.414 -1.233
H -0.946 1.676 -0.361
O 2.115 1.106 -1.423
C 0.987 1.426 0.631
C -0.445 1.016 0.343
O 1.647 0.312 1.072
C 0.984 -0.879 0.608
N -1.943 -2.020 -0.873
H -2.725 -2.626 -0.706

Structure: NC(=O)[C@@H]1CO[C@@H]([N+](=O)[O-])C1

15
C4H8BrNO
H -1.769 -1.017 1.210
H 2.164 -0.286 0.025
Br 0.330 -2.300 0.979
N 1.967 0.685 -0.183
H -1.001 1.260 1.131
H 0.431 0.493 1.826
O -0.015 0.054 -1.360
H -1.217 -1.598 -1.387
C 0.558 0.881 -0.322
H -2.054 -0.076 -0.995
H 2.437 0.916 -1.048
C -0.880 -0.801 0.630
H 0.395 1.920 -0.607
C -0.215 0.524 0.956
C -1.131 -0.654 -0.857

Structure: N[C@@H]1C[C@H](Br)CO1